Calculated conformers (isolated molecules, atoms numbered as in the SMILES, hydrogens last, machine-learned potential, ±0.4 kJ/mol):

CC[C@@]1(OCOc2cc(Cl)oc2[C@@H](O)S(C)(=O)=O)CCN1:

conformer	shape	relative energy (kJ/mol)
1	C1-C2-C3-O4 -64°; C2-C3-O4-C5 -177°; C3-O4-C5-O6 157°; O4-C5-O6-C7 103°; C5-O6-C7-C8 126°; hydrogen bond O14-H···O4 1.76 Å	0.0
2	C1-C2-C3-O4 -179°; C2-C3-O4-C5 81°; C3-O4-C5-O6 89°; O4-C5-O6-C7 90°; C5-O6-C7-C8 139°; hydrogen bond O14-H···O4 1.69 Å	5.3
3	C1-C2-C3-O4 60°; C2-C3-O4-C5 64°; C3-O4-C5-O6 143°; O4-C5-O6-C7 -58°; C5-O6-C7-C8 77°	6.4
4	C1-C2-C3-O4 174°; C2-C3-O4-C5 61°; C3-O4-C5-O6 -94°; O4-C5-O6-C7 -167°; C5-O6-C7-C8 64°	11.0
5	C1-C2-C3-O4 -62°; C2-C3-O4-C5 -61°; C3-O4-C5-O6 92°; O4-C5-O6-C7 -171°; C5-O6-C7-C8 -17°	18.5

CC[C@@]1(OC[Si](C)(C)C)CCCNCOC1:

conformer	shape	relative energy (kJ/mol)
1	C1-C2-C3-O4 -56°; C2-C3-O4-C5 -55°; C3-O4-C5-Si6 173°; O4-C5-Si6-C7 59°	0.0
2	C1-C2-C3-O4 -61°; C2-C3-O4-C5 -174°; C3-O4-C5-Si6 173°; O4-C5-Si6-C7 -60°	1.3
3	C1-C2-C3-O4 47°; C2-C3-O4-C5 61°; C3-O4-C5-Si6 -176°; O4-C5-Si6-C7 -58°	2.7
4	C1-C2-C3-O4 65°; C2-C3-O4-C5 -167°; C3-O4-C5-Si6 -171°; O4-C5-Si6-C7 63°	2.7
5	C1-C2-C3-O4 49°; C2-C3-O4-C5 60°; C3-O4-C5-Si6 -174°; O4-C5-Si6-C7 -57°	3.2

CC[C@@]1(Oc2nc(C(N)=O)ns2)CCCN(C)[C@H](N)C1:

conformer	shape	relative energy (kJ/mol)
1	C1-C2-C3-O4 -41°; C2-C3-O4-C5 -60°; C3-O4-C5-N6 5°; N6-C7-C8-N9 179°; C7-C8-N9-H26 2°	0.0
2	C1-C2-C3-O4 49°; C2-C3-O4-C5 58°; C3-O4-C5-N6 0°; N6-C7-C8-N9 179°; C7-C8-N9-H26 179°	0.9
3	C1-C2-C3-O4 -41°; C2-C3-O4-C5 -56°; C3-O4-C5-N6 1°; N6-C7-C8-N9 1°; C7-C8-N9-H26 -180°	5.7
4	C1-C2-C3-O4 52°; C2-C3-O4-C5 62°; C3-O4-C5-N6 -2°; N6-C7-C8-N9 0°; C7-C8-N9-H26 1°	5.9
5	C1-C2-C3-O4 -56°; C2-C3-O4-C5 89°; C3-O4-C5-N6 -7°; N6-C7-C8-N9 -179°; C7-C8-N9-H26 -180°	7.5

CC[C@@]1(P(C)C)CCC[C@](OC(F)(F)F)(SC)C1:

conformer	shape	relative energy (kJ/mol)
1	C1-C2-C3-P4 64°; C2-C3-P4-C5 71°; C9-C10-O11-C12 -45°; C10-O11-C12-F13 -165°; C9-C10-S16-C17 178°; C2 on C3 axial; P4 on C3 equatorial; O11 on C10 axial; S16 on C10 equatorial	0.0
2	C1-C2-C3-P4 -57°; C2-C3-P4-C5 93°; C9-C10-O11-C12 -43°; C10-O11-C12-F13 -166°; C9-C10-S16-C17 178°; C2 on C3 axial; P4 on C3 equatorial; O11 on C10 axial; S16 on C10 equatorial	5.7
3	C1-C2-C3-P4 -60°; C2-C3-P4-C5 -71°; C9-C10-O11-C12 -168°; C10-O11-C12-F13 -167°; C9-C10-S16-C17 -163°; C2 on C3 axial; P4 on C3 equatorial; O11 on C10 axial; S16 on C10 equatorial	6.2
4	C1-C2-C3-P4 -62°; C2-C3-P4-C5 -73°; C9-C10-O11-C12 -57°; C10-O11-C12-F13 63°; C9-C10-S16-C17 32°; C2 on C3 axial; P4 on C3 equatorial; O11 on C10 axial; S16 on C10 equatorial	10.2
5	C1-C2-C3-P4 70°; C2-C3-P4-C5 -75°; C9-C10-O11-C12 -71°; C10-O11-C12-F13 50°; C9-C10-S16-C17 40°; C2 on C3 axial; P4 on C3 equatorial; O11 on C10 axial; S16 on C10 equatorial	10.9

CC[C@@]1([P@@](C)CC(=O)O)C[C@H]1OC:

conformer	shape	relative energy (kJ/mol)
1	C1-C2-C3-P4 -72°; C2-C3-P4-C5 167°; C3-P4-C6-C7 80°; P4-C6-C7-O8 -94°; C6-C7-O9-H24 -177°	0.0
2	C1-C2-C3-P4 54°; C2-C3-P4-C5 168°; C3-P4-C6-C7 -43°; P4-C6-C7-O8 102°; C6-C7-O9-H24 -179°	3.5
3	C1-C2-C3-P4 -71°; C2-C3-P4-C5 -30°; C3-P4-C6-C7 61°; P4-C6-C7-O8 -109°; C6-C7-O9-H24 -180°	3.6
4	C1-C2-C3-P4 -65°; C2-C3-P4-C5 -172°; C3-P4-C6-C7 -34°; P4-C6-C7-O8 102°; C6-C7-O9-H24 179°	4.3
5	C1-C2-C3-P4 -144°; C2-C3-P4-C5 -32°; C3-P4-C6-C7 -45°; P4-C6-C7-O8 96°; C6-C7-O9-H24 180°	6.0

CC[C@@]1([P@](C)CC(=O)O)C[C@@H]1OC:

conformer	shape	relative energy (kJ/mol)
1	C1-C2-C3-P4 63°; C2-C3-P4-C5 170°; C3-P4-C6-C7 48°; P4-C6-C7-O8 77°; C6-C7-O9-H24 178°	0.0
2	C1-C2-C3-P4 173°; C2-C3-P4-C5 17°; C3-P4-C6-C7 32°; P4-C6-C7-O8 89°; C6-C7-O9-H24 5°; hydrogen bond O9-H···O12 1.94 Å	2.7
3	C1-C2-C3-P4 69°; C2-C3-P4-C5 26°; C3-P4-C6-C7 -166°; P4-C6-C7-O8 106°; C6-C7-O9-H24 178°	6.5
4	C1-C2-C3-P4 -87°; C2-C3-P4-C5 30°; C3-P4-C6-C7 178°; P4-C6-C7-O8 -17°; C6-C7-O9-H24 179°	9.1
5	C1-C2-C3-P4 -68°; C2-C3-P4-C5 74°; C3-P4-C6-C7 -169°; P4-C6-C7-O8 101°; C6-C7-O9-H24 178°	10.4